## Conformers, calculated (isolated molecules, atoms numbered as in the SMILES, hydrogens last, ±0.1 kcal/mol)

### O=CN(CCF)C[C@@H]1CO1

{"conformer": "1", "shape": "O1-C2-N3-C4 2°; C2-N3-C4-C5 80°; N3-C4-C5-F6 63°; C2-N3-C7-C8 111°; N3-C7-C8-C9 148°", "energy_above_the_lowest_kcal_per_mol": 0.00}
{"conformer": "2", "shape": "O1-C2-N3-C4 177°; C2-N3-C4-C5 -86°; N3-C4-C5-F6 65°; C2-N3-C7-C8 104°; N3-C7-C8-C9 148°", "energy_above_the_lowest_kcal_per_mol": 0.10}
{"conformer": "3", "shape": "O1-C2-N3-C4 179°; C2-N3-C4-C5 100°; N3-C4-C5-F6 -66°; C2-N3-C7-C8 100°; N3-C7-C8-C9 145°", "energy_above_the_lowest_kcal_per_mol": 0.45}
{"conformer": "4", "shape": "O1-C2-N3-C4 -1°; C2-N3-C4-C5 92°; N3-C4-C5-F6 69°; C2-N3-C7-C8 -78°; N3-C7-C8-C9 145°", "energy_above_the_lowest_kcal_per_mol": 0.86}
{"conformer": "5", "shape": "O1-C2-N3-C4 176°; C2-N3-C4-C5 103°; N3-C4-C5-F6 177°; C2-N3-C7-C8 94°; N3-C7-C8-C9 147°", "energy_above_the_lowest_kcal_per_mol": 1.55}

### O=CN(CCF)COc1ccccc1

{"conformer": "1", "shape": "O1-C2-N3-C4 -4°; C2-N3-C4-C5 88°; N3-C4-C5-F6 63°; C2-N3-C7-O8 101°; N3-C7-O8-C9 -71°", "energy_above_the_lowest_kcal_per_mol": 0.00}
{"conformer": "2", "shape": "O1-C2-N3-C4 -4°; C2-N3-C4-C5 88°; N3-C4-C5-F6 64°; C2-N3-C7-O8 99°; N3-C7-O8-C9 173°", "energy_above_the_lowest_kcal_per_mol": 0.05}
{"conformer": "3", "shape": "O1-C2-N3-C4 -4°; C2-N3-C4-C5 88°; N3-C4-C5-F6 64°; C2-N3-C7-O8 97°; N3-C7-O8-C9 177°", "energy_above_the_lowest_kcal_per_mol": 0.06}
{"conformer": "4", "shape": "O1-C2-N3-C4 180°; C2-N3-C4-C5 94°; N3-C4-C5-F6 -177°; C2-N3-C7-O8 -124°; N3-C7-O8-C9 73°", "energy_above_the_lowest_kcal_per_mol": 0.45}
{"conformer": "5", "shape": "O1-C2-N3-C4 -179°; C2-N3-C4-C5 95°; N3-C4-C5-F6 64°; C2-N3-C7-O8 122°; N3-C7-O8-C9 -72°", "energy_above_the_lowest_kcal_per_mol": 0.62}

### O=CN(CCF)Cc1ccc(C(F)(F)F)cc1

{"conformer": "1", "shape": "O1-C2-N3-C4 0°; C2-N3-C4-C5 90°; N3-C4-C5-F6 65°; C2-N3-C7-C8 121°; N3-C7-C8-C9 120°", "energy_above_the_lowest_kcal_per_mol": 0.00}
{"conformer": "2", "shape": "O1-C2-N3-C4 171°; C2-N3-C4-C5 119°; N3-C4-C5-F6 72°; C2-N3-C7-C8 99°; N3-C7-C8-C9 -71°", "energy_above_the_lowest_kcal_per_mol": 0.62}
{"conformer": "3", "shape": "O1-C2-N3-C4 -171°; C2-N3-C4-C5 -118°; N3-C4-C5-F6 -71°; C2-N3-C7-C8 -101°; N3-C7-C8-C9 71°", "energy_above_the_lowest_kcal_per_mol": 0.65}
{"conformer": "4", "shape": "O1-C2-N3-C4 -173°; C2-N3-C4-C5 90°; N3-C4-C5-F6 -62°; C2-N3-C7-C8 -99°; N3-C7-C8-C9 -123°", "energy_above_the_lowest_kcal_per_mol": 0.76}
{"conformer": "5", "shape": "O1-C2-N3-C4 176°; C2-N3-C4-C5 103°; N3-C4-C5-F6 -66°; C2-N3-C7-C8 101°; N3-C7-C8-C9 116°", "energy_above_the_lowest_kcal_per_mol": 0.96}

### O=CN(CCF)Cc1ccncc1

{"conformer": "1", "shape": "O1-C2-N3-C4 0°; C2-N3-C4-C5 84°; N3-C4-C5-F6 65°; C2-N3-C7-C8 115°; N3-C7-C8-C9 -49°", "energy_above_the_lowest_kcal_per_mol": 0.00}
{"conformer": "2", "shape": "O1-C2-N3-C4 173°; C2-N3-C4-C5 117°; N3-C4-C5-F6 71°; C2-N3-C7-C8 100°; N3-C7-C8-C9 -71°", "energy_above_the_lowest_kcal_per_mol": 0.90}
{"conformer": "3", "shape": "O1-C2-N3-C4 174°; C2-N3-C4-C5 -91°; N3-C4-C5-F6 63°; C2-N3-C7-C8 98°; N3-C7-C8-C9 125°", "energy_above_the_lowest_kcal_per_mol": 1.00}
{"conformer": "4", "shape": "O1-C2-N3-C4 176°; C2-N3-C4-C5 104°; N3-C4-C5-F6 -65°; C2-N3-C7-C8 102°; N3-C7-C8-C9 116°", "energy_above_the_lowest_kcal_per_mol": 1.17}
{"conformer": "5", "shape": "O1-C2-N3-C4 177°; C2-N3-C4-C5 126°; N3-C4-C5-F6 78°; C2-N3-C7-C8 -94°; N3-C7-C8-C9 56°", "energy_above_the_lowest_kcal_per_mol": 1.83}